Calculated conformers of CC(=O)NCOC(=O)[C@@H](O)F (isolated molecules, atoms numbered as in the SMILES, hydrogens last, machine-learned potential, ±0.4 kJ/mol)

conformer,shape,relative energy (kJ/mol)
1,C1-C2-N4-C5 -175°; C2-N4-C5-O6 90°; N4-C5-O6-C7 69°; C5-O6-C7-O8 -3°; O6-C7-C9-O10 161°; hydrogen bond O10-H···O8 2.17 Å,0.00
2,C1-C2-N4-C5 -173°; C2-N4-C5-O6 88°; N4-C5-O6-C7 68°; C5-O6-C7-O8 2°; O6-C7-C9-O10 -35°,5.69
3,C1-C2-N4-C5 -175°; C2-N4-C5-O6 86°; N4-C5-O6-C7 69°; C5-O6-C7-O8 2°; O6-C7-C9-O10 -34°,5.89
4,C1-C2-N4-C5 13°; C2-N4-C5-O6 76°; N4-C5-O6-C7 179°; C5-O6-C7-O8 -3°; O6-C7-C9-O10 162°; hydrogen bond O10-H···O8 2.17 Å,14.37
5,C1-C2-N4-C5 172°; C2-N4-C5-O6 -62°; N4-C5-O6-C7 115°; C5-O6-C7-O8 26°; O6-C7-C9-O10 68°; hydrogen bond O10-H···O3 2.01 Å,16.96